Enthalpies of homolysis (calculated, gas phase, 298.15 K, ±2 kJ/mol)

COCNC(=O)CC(N)=O

bond	radicals formed	enthalpy of homolysis (kJ/mol)
C-O	methyl radical, [CH3] + NC(=O)CC(=O)NC[O]	354.1
C-O	methoxy radical, C[O] + [CH2]NC(=O)CC(N)=O	343.7
C-N	[CH2]OC + [NH]C(=O)CC(N)=O	411.5
C-N	COC[NH] + NC(=O)C[C]=O	417.9
C-C	COCN[C]=O + [CH2]C(N)=O	361.3
C-C	[CH2]C(=O)NCOC + N[C]=O	358.9
C-N	COCNC(=O)C[C]=O + amino radical, [NH2]	425.4
C-H	[CH2]OCNC(=O)CC(N)=O + hydrogen atom, [H]	407.0
C-H	CO[CH]NC(=O)CC(N)=O + hydrogen atom, [H]	395.8
N-H	COC[N]C(=O)CC(N)=O + hydrogen atom, [H]	462.6
C-H	COCNC(=O)[CH]C(N)=O + hydrogen atom, [H]	390.8
N-H	COCNC(=O)CC([NH])=O + hydrogen atom, [H]	479.4

C=NOC(=O)CBr

bond	radicals formed	enthalpy of homolysis (kJ/mol)
N-O	C=[N] + [O]C(=O)CBr	208.3
C-O	C=N[O] + O=[C]CBr	289.9
C-C	C=NO[C]=O + [CH2]Br	362.3
C-Br	[CH2]C(=O)ON=C + bromine atom, [Br]	262.1
C-H	[CH]=NOC(=O)CBr + hydrogen atom, [H]	439.6
C-H	C=NOC(=O)[CH]Br + hydrogen atom, [H]	389.7

NC(=O)C1CC(C=O)CO1

bond	radicals formed	enthalpy of homolysis (kJ/mol)
C-N	amino radical, [NH2] + O=[C]C1CC(C=O)CO1	424.4
C-C	N[C]=O + O=CC1C[CH]OC1	352.7
C-C	NC(=O)C1C[CH]CO1 + formyl radical, [CH]=O	338.7
N-H	[NH]C(=O)C1CC(C=O)CO1 + hydrogen atom, [H]	483.5
C-H	NC(=O)[C]1CC(C=O)CO1 + hydrogen atom, [H]	360.4
C-H	NC(=O)C1[CH]C(C=O)CO1 + hydrogen atom, [H]	416.4
C-H	NC(=O)C1C[C](C=O)CO1 + hydrogen atom, [H]	367.2
C-H	NC(=O)C1CC([C]=O)CO1 + hydrogen atom, [H]	375.7
C-H	NC(=O)C1CC(C=O)[CH]O1 + hydrogen atom, [H]	394.7